Effects of one substituent, computed (isolated molecules, 298.15 K, ±0.5 kcal/mol)

Bond dissociation enthalpy

substituent: molecule; product; bond dissociation enthalpy (kcal/mol)
propargyl: C#CCc1cccc(CCl)c1; C#CCc1cccc([CH]Cl)c1 + [H]; 85.9
trifluoromethoxy: FC(F)(F)Oc1cccc(CCl)c1; FC(F)(F)Oc1cccc([CH]Cl)c1 + [H]; 86.2
methylsulfinyl: CS(=O)c1cccc(CCl)c1; CS(=O)c1cccc([CH]Cl)c1 + [H]; 86.2
methoxymethyl: COCc1cccc(CCl)c1; COCc1cccc([CH]Cl)c1 + [H]; 86.3
trifluoromethyl: FC(F)(F)c1cccc(CCl)c1; FC(F)(F)c1cccc([CH]Cl)c1 + [H]; 86.3
carboxymethyl: O=C(O)Cc1cccc(CCl)c1; O=C(O)Cc1cccc([CH]Cl)c1 + [H]; 86.3
fluoro: Fc1cccc(CCl)c1; Fc1cccc([CH]Cl)c1 + [H]; 86.4
acetoxy: CC(=O)Oc1cccc(CCl)c1; CC(=O)Oc1cccc([CH]Cl)c1 + [H]; 86.4
4-methoxyphenyl: COc1ccc(-c2cccc(CCl)c2)cc1; COc1ccc(-c2cccc([CH]Cl)c2)cc1 + [H]; 86.4
oxiranyl: ClCc1cccc(C2CO2)c1; Cl[CH]c1cccc(C2CO2)c1 + [H]; 86.4
difluoromethyl: FC(F)c1cccc(CCl)c1; FC(F)c1cccc([CH]Cl)c1 + [H]; 86.5
hydroxymethyl: OCc1cccc(CCl)c1; OCc1cccc([CH]Cl)c1 + [H]; 86.6

tert-butyl: CC(C)(C)c1cccc(C2CC2)c1; CC(C)(C)c1[c]ccc(C2CC2)c1 + [H]; 111.7
isopropyl: CC(C)c1cccc(C2CC2)c1; CC(C)c1[c]ccc(C2CC2)c1 + [H]; 112.4
cyclobutyl: c1cc(C2CCC2)cc(C2CC2)c1; [c]1ccc(C2CC2)cc1C1CCC1 + [H]; 112.4
cyclopropyl: c1cc(C2CC2)cc(C2CC2)c1; [c]1ccc(C2CC2)cc1C1CC1 + [H]; 112.5
methoxy: COc1cccc(C2CC2)c1; COc1[c]ccc(C2CC2)c1 + [H]; 112.9
phenyl: c1ccc(-c2cccc(C3CC3)c2)cc1; [c]1ccc(C2CC2)cc1-c1ccccc1 + [H]; 113.0
2-hydroxyethyl: OCCc1cccc(C2CC2)c1; OCCc1[c]ccc(C2CC2)c1 + [H]; 113.0
H: c1ccc(C2CC2)cc1; [c]1ccc(C2CC2)cc1 + [H]; 113.0
carboxy: O=C(O)c1cccc(C2CC2)c1; O=C(O)c1[c]ccc(C2CC2)c1 + [H]; 114.3
bromo: Brc1cccc(C2CC2)c1; Brc1[c]ccc(C2CC2)c1 + [H]; 114.5
trifluoromethyl: FC(F)(F)c1cccc(C2CC2)c1; FC(F)(F)c1[c]ccc(C2CC2)c1 + [H]; 114.6
cyano: N#Cc1cccc(C2CC2)c1; N#Cc1[c]ccc(C2CC2)c1 + [H]; 114.9

Hydrogenation of the C=O bond with [H][H]

substituent: molecule; product; reaction enthalpy (kcal/mol)
carbamoyl: NC(=O)CC(=O)CCl; NC(=O)CC(O)CCl; -21.1
acetamido: CC(=O)NCC(=O)CCl; CC(=O)NCC(O)CCl; -20.8
methoxy: COCC(=O)CCl; COCC(O)CCl; -20.8
methoxycarbonyl: COC(=O)CC(=O)CCl; COC(=O)CC(O)CCl; -20.2
dimethylamino: CN(C)CC(=O)CCl; CN(C)CC(O)CCl; -19.9
amino: NCC(=O)CCl; NCC(O)CCl; -19.7
aminomethyl: NCCC(=O)CCl; NCCC(O)CCl; -19.0
2-thienyl: O=C(CCl)Cc1cccs1; OC(CCl)Cc1cccs1; -18.9
benzyl: O=C(CCl)CCc1ccccc1; OC(CCl)CCc1ccccc1; -18.5
H: CC(=O)CCl; CC(O)CCl; -18.0
dihydroxyboryl: O=C(CCl)CB(O)O; OB(O)CC(O)CCl; -17.3
silyl: O=C(C[SiH3])CCl; OC(C[SiH3])CCl; -17.0